Computed electron affinities of radicals (isolated molecules, 298.15 K, ±0.6 kcal/mol)

| radical | anion | electron affinity (kcal/mol) |
| --- | --- | --- |
| [CH2]C(=O)OC=CBr | [CH2-]C(=O)OC=CBr | 55.3 |
| O=C([CH]CO)C=CCc1ccccc1 | O=C(C=CCc1ccccc1)[CH-]CO | 57.1 |
| [O]CCC(=O)C=CCc1ccccc1 | O=C(C=CCc1ccccc1)CC[O-] | 59.8 |
| C[C](CCCN)C(=O)N=[N+]=[N-] | C[C-](CCCN)C(=O)N=[N+]=[N-] | 45.6 |